Computed bonds broken and formed (gas phase, 298.15 K, bond dissociation enthalpies in kJ/mol, machine-learned potential, ±2 kJ/mol)

CC1CC(=O)N(S)C1 + bromine, BrBr -> bromomethane, CBr + O=C1CC(Br)CN1S; broken C-C in CC1CC(=O)N(S)C1 370.3, Br-Br in bromine, BrBr 192.5; formed C-Br in bromomethane, CBr 293.5, C-Br in O=C1CC(Br)CN1S 284.2; ΔH 562.8 - 577.7 = -14.9 kJ/mol

O=C(O)COP(=O)(O)O + ammonia, N -> NC(=O)COP(=O)(O)O + water, O; broken C-O in O=C(O)COP(=O)(O)O 466.8, N-H in ammonia, N 448.6; formed C-N in NC(=O)COP(=O)(O)O 430.0, O-H in water, O 496.4; ΔH 915.4 - 926.4 = -11.0 kJ/mol

OCCC1CSCS1 + hydrogen chloride, Cl -> ClCC1CSCS1 + methanol, CO; broken C-C in OCCC1CSCS1 361.2, Cl-H in hydrogen chloride, Cl 431.1; formed C-Cl in ClCC1CSCS1 355.8, C-H in methanol, CO 401.6; ΔH 792.3 - 757.4 = 34.9 kJ/mol

CSCN=CCCN + chlorine, ClCl -> NCCl + CSCN=CCCl; broken C-C in CSCN=CCCN 299.6, Cl-Cl in chlorine, ClCl 242.0; formed C-Cl in NCCl 342.8, C-Cl in CSCN=CCCl 303.1; ΔH 541.6 - 645.9 = -104.3 kJ/mol